Distorted molecules, computed positions (Å) and forces (eV/Å, ±0.009). Atoms in the order of the SMILES, hydrogens last

CP(C)(=O)CC1CC1:

Energy above the relaxed shape: 5.46 eV

Positions:
C1 0.62 -2.00 0.22
P2 1.44 -0.12 -0.23
C3 1.90 -0.61 -1.83
O4 2.21 0.30 0.76
C5 -0.11 0.93 -0.48
C6 -0.71 1.12 0.83
C7 -2.14 1.80 0.77
C8 -1.96 0.32 1.34
H9 -0.08 -2.17 -0.30
H10 0.22 -1.69 1.27
H11 1.71 -2.54 0.34
H12 1.20 -1.06 -2.47
H13 2.88 -1.30 -1.84
H14 2.29 0.31 -2.33
H15 -0.75 0.31 -1.14
H16 0.31 1.80 -0.93
H17 -0.04 1.45 1.56
H18 -2.69 1.72 -0.17
H19 -2.36 2.27 1.50
H20 -2.05 -0.60 0.70
H21 -1.95 0.14 2.44

Forces:
C1 12.22 5.94 9.63
P2 -12.67 -7.92 -8.36
C3 5.51 0.71 -1.41
O4 9.23 4.79 9.82
C5 1.72 -3.21 -0.74
C6 -3.69 1.19 0.25
C7 3.66 -9.28 -7.31
C8 2.28 -0.34 -1.09
H9 -8.66 -3.25 -7.52
H10 0.78 -1.03 -1.41
H11 -3.39 0.58 -0.62
H12 -1.38 -0.55 -0.40
H13 -2.18 1.35 0.35
H14 -0.31 -0.57 -0.06
H15 0.32 0.82 0.06
H16 -0.38 1.05 -0.51
H17 0.62 0.71 1.09
H18 0.41 0.85 0.48
H19 -3.14 6.67 8.18
H20 -0.71 1.20 0.82
H21 -0.25 0.29 -1.25

C=C[C@@H](S/C=C/COC)c1ccc(C)cc1:

Energy above the relaxed shape: 2.71 eV

Positions:
C1 1.27 0.34 -2.37
C2 1.16 0.34 -0.91
C3 -0.25 0.45 -0.34
S4 -0.72 -1.03 0.55
C5 -0.68 -2.20 -0.81
C6 -0.86 -3.41 -0.61
C7 -0.94 -4.48 -1.85
O8 0.13 -5.34 -1.78
C9 1.34 -4.84 -2.00
C10 -0.26 1.64 0.60
C11 -1.16 2.63 0.43
C12 -1.29 3.74 1.31
C13 -0.35 3.79 2.49
C14 -0.53 4.86 3.43
C15 0.55 2.70 2.61
C16 0.57 1.69 1.71
H17 0.48 0.55 -3.09
H18 2.25 0.28 -2.76
H19 1.96 0.26 -0.40
H20 -1.03 0.62 -1.15
H21 -0.60 -1.80 -1.79
H22 -0.98 -3.88 0.31
H23 -0.88 -3.81 -2.71
H24 -1.91 -4.97 -1.78
H25 2.10 -5.63 -1.92
H26 1.46 -4.37 -2.98
H27 1.71 -4.19 -1.20
H28 -1.93 2.71 -0.45
H29 -1.97 4.60 1.14
H30 -1.17 4.58 4.25
H31 0.42 5.00 3.85
H32 -0.84 5.84 2.94
H33 1.18 2.71 3.54
H34 1.23 0.81 1.86

Forces:
C1 -0.19 0.33 4.73
C2 -6.42 0.40 -9.28
C3 0.83 1.16 -0.49
S4 -0.04 -0.63 -0.12
C5 0.43 6.09 0.39
C6 -1.05 -7.36 -2.44
C7 0.06 3.47 2.32
O8 -2.79 -2.82 0.36
C9 3.98 0.87 0.37
C10 -0.30 -1.20 -0.04
C11 -3.54 3.54 -1.38
C12 2.76 -0.78 1.83
C13 -2.79 -1.87 -4.49
C14 0.22 2.09 -0.13
C15 -0.24 2.18 2.22
C16 1.21 -2.30 -0.40
H17 -0.15 -0.25 0.56
H18 0.77 -0.09 -0.40
H19 4.85 -0.62 3.64
H20 1.17 -0.13 0.76
H21 0.21 0.45 -0.60
H22 -0.11 -0.59 1.79
H23 -0.16 -0.34 -0.54
H24 0.47 -0.40 -0.24
H25 -0.63 -0.20 -0.44
H26 -0.10 0.29 -0.17
H27 -0.49 0.57 -0.27
H28 1.71 -0.74 1.47
H29 0.51 -1.00 0.10
H30 -0.69 0.04 0.32
H31 1.11 0.70 0.88
H32 0.16 -1.44 0.78
H33 -0.41 -0.25 -1.13
H34 -0.35 0.81 0.04

O=CCSCc1ccc(C(F)(F)F)cc1:

Energy above the relaxed shape: 0.28 eV

Positions:
O1 -0.35 -0.06 -3.59
C2 -0.92 -1.11 -3.40
C3 -0.82 -1.89 -2.12
S4 -2.34 -1.56 -1.19
C5 -2.06 0.18 -0.77
C6 -0.87 0.39 0.13
C7 0.30 0.95 -0.38
C8 1.41 1.12 0.45
C9 1.34 0.74 1.78
C10 2.55 0.88 2.66
F11 2.25 1.03 3.84
F12 3.34 -0.20 2.59
F13 3.31 1.93 2.30
C14 0.18 0.17 2.29
C15 -0.92 0.00 1.47
H16 -1.62 -1.52 -4.15
H17 -0.82 -2.96 -2.32
H18 0.06 -1.59 -1.55
H19 -2.98 0.49 -0.27
H20 -1.96 0.77 -1.68
H21 0.35 1.23 -1.42
H22 2.31 1.57 0.06
H23 0.13 -0.12 3.33
H24 -1.82 -0.45 1.86

Forces:
O1 0.00 0.01 0.00
C2 0.02 0.00 0.01
C3 -0.03 -0.01 -0.03
S4 0.00 -0.01 0.00
C5 0.01 0.02 0.01
C6 -0.04 -0.01 -0.02
C7 0.00 0.01 0.01
C8 -0.04 -0.02 0.00
C9 0.05 -0.04 -0.47
C10 0.76 -0.57 -4.28
F11 -1.53 0.73 5.69
F12 0.40 -0.47 -0.42
F13 0.38 0.36 -0.51
C14 0.03 0.03 0.01
C15 0.00 0.00 0.01
H16 -0.01 0.00 0.00
H17 0.00 0.00 0.00
H18 0.02 0.01 0.02
H19 0.00 0.00 0.00
H20 0.00 0.00 0.01
H21 -0.01 0.00 -0.02
H22 0.00 -0.01 0.01
H23 -0.02 -0.01 -0.01
H24 0.00 0.00 0.00

N#C[C@@](O)(CB(O)O)B(O)O:

Energy above the relaxed shape: 3.00 eV

Positions:
N1 -1.70 2.20 -0.72
C2 -1.33 0.90 -0.39
C3 -0.90 -0.23 -0.11
O4 -1.90 -1.20 -0.43
C5 0.41 -0.48 -0.89
B6 1.62 0.49 -0.55
O7 2.90 0.04 -0.45
O8 1.47 1.83 -0.32
B9 -0.65 -0.35 1.49
O10 -1.26 -1.34 2.16
O11 0.19 0.47 2.16
H12 -2.03 -1.22 -1.38
H13 0.19 -0.41 -1.96
H14 0.69 -1.52 -0.69
H15 2.98 -0.91 -0.55
H16 0.61 2.19 -0.55
H17 -1.84 -1.84 1.58
H18 0.60 1.18 1.65

Forces:
N1 3.20 -11.19 2.84
C2 -7.41 22.67 -5.50
C3 3.93 -9.94 2.28
O4 -0.39 -1.04 0.09
C5 0.61 -0.44 -0.02
B6 0.05 0.16 0.03
O7 -0.02 -0.03 -0.01
O8 0.10 -0.11 0.00
B9 0.26 -0.23 0.55
O10 0.01 0.10 -0.11
O11 -0.08 -0.06 -0.11
H12 -0.02 0.07 -0.05
H13 -0.09 0.05 0.05
H14 0.02 0.00 -0.01
H15 0.01 0.00 0.01
H16 -0.14 -0.01 -0.01
H17 -0.03 -0.04 -0.01
H18 0.00 0.04 -0.01